# Heats of reaction, computed (gas phase, 298.15 K, ±0.6 kcal/mol)

reaction: ΔH (kcal/mol)
- NC(Cl)C1CC1N + Cl ⇌ NCC1CC1N + ClCl: 37.2
- CC1CC1N + CN ⇌ NCC1CC1N + C: -4.9
- NCC1(Cl)CC1N + Cl ⇌ NCC1CC1N + ClCl: 31.0
- CC(N)CCN ⇌ NCC1CC1N + [H][H]: 36.7
- NC(Cl)NNc1cnno1 + Cl ⇌ NCNNc1cnno1 + ClCl: 34.0
- NCNNc1onnc1Cl + Cl ⇌ NCNNc1cnno1 + ClCl: 22.3
- NCNNc1onnc1[N+](=O)[O-] + O ⇌ NCNNc1cnno1 + O[N+](=O)[O-]: 26.9
- N#CCC=CC1CC=CCC1N ⇌ N#CCC=CC=CN + C=CC=C: 32.1
- N#CCC=CC(Br)C(N)Br ⇌ N#CCC=CC=CN + BrBr: 22.5
- C#N + CCC=CC=CN ⇌ N#CCC=CC=CN + C: -10.2
- N#CCC(Br)CC=CN ⇌ N#CCC=CC=CN + Br: 13.8
- O=CCCCCF + [H][H] ⇌ OCCCCCF: -15.7
- CCCCO + CCF ⇌ OCCCCCF + C: -2.3
- C=CCCCF + O ⇌ OCCCCCF: -7.8
- CCCCF + CCO ⇌ OCCCCCF + C: -2.3
- CC + CC(CO)[N+](=O)[O-] ⇌ CC(C)(CO)[N+](=O)[O-] + C: -6.4
- CC(C)(N)CO + 2 O ⇌ CC(C)(CO)[N+](=O)[O-] + 3 [H][H]: 103.7
- CC(CO)(CCl)[N+](=O)[O-] + Cl ⇌ CC(C)(CO)[N+](=O)[O-] + ClCl: 25.6
- CC(C)(C(O)Cl)[N+](=O)[O-] + Cl ⇌ CC(C)(CO)[N+](=O)[O-] + ClCl: 31.4
- ONC(Cl)C1CCCC1 + Cl ⇌ ONCC1CCCC1 + ClCl: 34.5
- ONCC1CCCC1Cl + Cl ⇌ ONCC1CCCC1 + ClCl: 32.8
- CC1CCCC1 + CNO ⇌ ONCC1CCCC1 + C: -4.2
- O=C1C=CC2=CC=CC12 + [H][H] ⇌ OC1C=CC2=CC=CC21: -12.2
- OC1CC2=CC=CC2C1O ⇌ OC1C=CC2=CC=CC21 + O: 10.3
- OC1C=CC2(Br)CC=CC12 ⇌ OC1C=CC2=CC=CC21 + Br: 20.2
- OC1C=CC2=CC=CC21Cl + Cl ⇌ OC1C=CC2=CC=CC21 + ClCl: 29.3
- C#CC(Cl)C=NCS + Cl ⇌ C#CCC=NCS + ClCl: 25.0
- C#C + CCC=NCS ⇌ C#CCC=NCS + C: -5.3
- C#CCCNCS ⇌ C#CCC=NCS + [H][H]: 24.1
- C#CCC=NC(S)Cl + Cl ⇌ C#CCC=NCS + ClCl: 29.1